**Calculated reaction enthalpies from bond strengths (isolated molecules, 298.15 K, bond dissociation enthalpies in kcal/mol, ±0.5 kcal/mol)**

CN(C)CSCBr + CCl -> CBr + CN(C)CSCCl
Broken: Br-C in CN(C)CSCBr 63.1, C-Cl in CCl 83.6
Formed: Br-C in CBr 70.2, C-Cl in CN(C)CSCCl 76.4
ΔH = 146.7 - 146.6 = 0.1 kcal/mol

CN(C)CSCC1CC1 + Br -> CN(C)CSCBr + C1CC1
Broken: C-C in CN(C)CSCC1CC1 91.6, Br-H in Br 87.2
Formed: C-Br in CN(C)CSCBr 63.1, C-H in C1CC1 108.7
ΔH = 178.8 - 171.8 = 7.0 kcal/mol

CN(C)CSCCF + N -> NCF + CSCN(C)C
Broken: C-C in CN(C)CSCCF 83.9, N-H in N 107.2
Formed: C-N in NCF 95.8, C-H in CSCN(C)C 93.1
ΔH = 191.1 - 188.9 = 2.2 kcal/mol